Distorted molecules, computed positions (Å), displacements from the relaxed shape (Å), forces (kJ/mol/Å, ±0.9) and work on the way back, half of force times distance (kJ/mol). Atoms in the order of the SMILES, hydrogens last

O=C(O)N1CCN=N1:

13
positions, displacements, forces, work
O 1.696 -1.912 0.511 0.000 0.000 0.000 -11.2 12.3 -7.8 0.0
C 0.618 -1.522 0.860 0.000 0.000 0.000 8.4 -40.5 43.2 0.0
O -0.054 -2.021 1.899 0.000 0.000 0.000 8.8 3.6 -11.3 0.0
N -0.050 -0.511 0.176 0.000 0.000 0.000 -164.7 200.6 12.3 0.0
C 0.599 0.378 -0.779 0.000 0.000 0.000 -20.7 7.3 27.6 0.0
C -0.505 1.424 -0.924 0.000 0.000 0.000 45.9 187.6 -215.9 0.0
N -1.494 1.511 0.066 -0.087 0.321 -0.166 175.1 -727.2 426.5 159.7
N -1.120 0.117 0.782 0.000 0.000 0.000 -147.1 327.6 -128.0 0.0
H -0.867 -1.510 2.020 0.000 0.000 0.000 -4.1 5.4 -0.8 0.0
H 0.824 -0.148 -1.700 0.000 0.000 0.000 -0.7 7.7 -7.8 0.0
H 1.522 0.777 -0.358 0.000 0.000 0.000 0.6 -1.6 2.2 0.0
H -0.157 2.452 -0.894 0.000 0.000 0.000 71.6 16.7 -82.8 0.0
H -1.102 1.286 -1.824 0.000 0.000 0.000 37.9 0.4 -57.4 0.0

Sum of the work: 159.7 kJ/mol. Energy above the relaxed shape: 232.8 kJ/mol

FC(F)(F)c1ccc(COCCl)cc1:

22
positions, displacements, forces, work
F 3.641 -1.375 -0.168 -0.119 -0.062 -0.163 1950.0 673.5 2093.3 307.5
C 2.940 -1.656 -0.880 0.059 0.047 0.059 -2016.5 -736.2 -1984.3 135.3
F 2.744 -3.126 -0.877 -0.096 -0.087 0.022 111.3 175.3 -66.3 13.7
F 3.411 -1.185 -2.089 0.019 0.168 0.034 41.8 -135.6 -140.1 13.4
C 1.513 -1.062 -0.773 -0.016 0.033 -0.063 341.4 -874.7 368.3 28.8
C 0.683 -1.989 0.094 0.083 -0.234 0.004 -436.1 1339.5 -434.7 175.7
C -0.581 -1.031 0.273 0.053 0.138 -0.057 228.8 -1072.6 315.7 76.9
C -0.922 0.147 -0.305 0.026 0.074 -0.084 -411.2 -75.3 314.9 21.4
C -2.351 0.669 0.070 -0.065 -0.031 0.016 212.0 293.2 -212.7 13.1
O -2.437 1.099 1.448 0.031 0.071 0.015 -680.0 -796.5 -351.4 41.5
C -1.761 1.919 2.000 -0.204 -0.013 0.073 1085.5 268.0 314.2 101.0
Cl -1.773 3.419 1.273 -0.036 -0.155 0.084 -43.7 365.5 -92.3 31.4
C -0.035 0.791 -0.961 -0.029 0.064 0.049 701.6 48.6 -338.2 16.9
C 1.487 0.114 -1.223 0.255 -0.032 0.037 -1165.2 280.0 439.2 144.9
H 1.016 -2.846 0.410 0.178 -0.124 -0.097 100.2 -431.5 185.4 -26.7
H -1.203 -1.883 0.842 0.159 -0.206 -0.106 -16.2 307.3 -87.4 28.3
H -2.512 1.644 -0.622 -0.094 0.046 -0.070 -3.8 -221.6 149.0 10.1
H -3.026 -0.139 -0.179 0.067 -0.145 -0.011 -54.1 30.2 72.9 4.4
H -1.590 1.923 3.079 0.163 -0.128 0.094 -145.8 5.8 -6.0 12.5
H -0.365 1.630 1.824 0.160 -0.016 0.091 -276.4 32.5 26.3 21.2
H -0.249 1.667 -1.494 -0.006 -0.028 -0.063 -11.9 128.8 -40.8 0.5
H 1.944 0.603 -1.863 -0.016 -0.049 0.014 488.5 395.6 -524.9 17.3

Sum of the work: 1189.1 kJ/mol. Energy above the relaxed shape: 1137.4 kJ/mol

COC(=O)[C@H]1CC[C@@H](CC#N)C1=O:

24
positions, displacements, forces, work
C 2.165 0.131 3.204 0.000 0.000 0.000 0.4 -2.4 -1.5 0.0
O 0.814 0.298 2.745 0.000 0.000 0.000 0.1 0.0 0.9 0.0
C 0.612 -0.071 1.479 0.000 0.000 0.000 4.4 -2.1 -3.5 0.0
O 1.476 -0.510 0.756 0.000 0.000 0.000 -3.8 1.5 2.7 0.0
C -0.808 0.172 1.038 0.000 0.000 0.000 1.5 -0.1 -0.4 0.0
C -0.887 1.464 0.207 0.000 0.000 0.000 -4.5 5.5 -6.2 0.0
C -0.444 1.039 -1.200 0.000 0.000 0.000 -73.9 149.5 -162.5 0.0
C -1.065 -0.346 -1.385 0.000 0.000 0.000 -1.5 5.8 -7.1 0.0
C -0.295 -1.302 -2.292 0.000 0.000 0.000 -0.3 2.4 0.9 0.0
C -0.241 -0.800 -3.663 0.000 0.000 0.000 -0.4 1.0 -2.2 0.0
N -0.216 -0.367 -4.735 0.000 0.000 0.000 0.2 -1.1 1.4 0.0
C -1.166 -0.918 0.025 0.000 0.000 0.000 2.1 1.6 0.2 0.0
O -1.476 -2.048 0.298 0.000 0.000 0.000 -0.9 -1.2 0.0 0.0
H 2.844 0.719 2.593 0.000 0.000 0.000 0.1 0.1 0.2 0.0
H 2.449 -0.917 3.152 0.000 0.000 0.000 -0.5 2.2 -0.1 0.0
H 2.166 0.481 4.229 0.000 0.000 0.000 -0.2 0.3 1.4 0.0
H -1.472 0.152 1.898 0.000 0.000 0.000 -0.8 0.3 0.6 0.0
H -0.280 2.268 0.618 0.000 0.000 0.000 0.5 0.4 -0.1 0.0
H -1.922 1.805 0.189 0.000 0.000 0.000 0.6 -0.3 0.7 0.0
H 0.641 0.956 -1.237 0.000 0.000 0.000 -0.4 6.3 -6.9 0.0
H -0.789 1.814 -2.044 -0.032 0.070 -0.077 76.7 -167.5 181.1 14.1
H -2.093 -0.251 -1.750 0.000 0.000 0.000 0.4 -0.6 0.3 0.0
H 0.723 -1.416 -1.917 0.000 0.000 0.000 0.6 -0.6 0.0 0.0
H -0.766 -2.284 -2.285 0.000 0.000 0.000 -0.5 -0.8 0.1 0.0

Sum of the work: 14.1 kJ/mol. Energy above the relaxed shape: 15.6 kJ/mol